Isomers (calculated, gas phase, 298.15 K, ±0.009 eV)

**C5H10O3Si**

| isomer | relative enthalpy (eV) |
| --- | --- |
| CC(=O)O[C@H](O)/C=C/[SiH3] | 0.000 |
| CC(=O)O[C@H](O)/C=C\[SiH3] | 0.038 |

**C9H11NOS**

| isomer | relative enthalpy (eV) |
| --- | --- |
| CC(=O)CC/N=C/c1cccs1 | 0.000 |
| CC(=O)CC/N=C\c1cccs1 | 0.239 |